Acidities of COc1cnccc1C(=O)O, calculated (gas phase, 298.15 K, from a machine-learned potential, ±2 kJ/mol)

ion formed,atom,deprotonation enthalpy (kJ/mol)
COc1cnccc1C(=O)[O-],O,1401